Deprotonation enthalpies (calculated, gas phase, 298.15 K, ±0.5 kcal/mol)

CSc1nc(CN)c[nH]1

ion formed,atom,deprotonation enthalpy (kcal/mol)
CSc1nc(CN)c[n-]1,N,342.0
CSc1nc(C[NH-])c[nH]1,N,394.1

CSc1nc(Cc2ccccc2)c[nH]1

ion formed,atom,deprotonation enthalpy (kcal/mol)
CSc1nc(Cc2ccccc2)c[n-]1,N,342.4

CSc1nc(Cl)c[nH]1

ion formed,atom,deprotonation enthalpy (kcal/mol)
CSc1nc(Cl)c[n-]1,N,336.3